Calculated geometry and vibrations of CC(C)(C)[C@]1(O)C[C@H](F)C[C@@H](O)[C@H]2CNC[C@@H]21, C13H24FNO2 (gas phase, Å, at the energy minimum)

Frequencies (harmonic, cm-1): 68, 83, 116, 142, 149, 172, 193, 214, 223, 230, 233, 250, 286, 303, 321, 337, 348, 368, 373, 381, 391, 422, 430, 453, 481, 524, 560, 587, 622, 647, 662, 709, 764, 777, 821, 856, 886, 892, 930, 943, 951, 953, 959, 977, 988, 1012, 1035, 1040, 1044, 1059, 1075, 1084, 1105, 1116, 1132, 1160, 1163, 1180, 1214, 1226, 1232, 1245, 1263, 1273, 1280, 1298, 1301, 1324, 1330, 1341, 1352, 1364, 1368, 1378, 1402, 1405, 1410, 1415, 1422, 1435, 1439, 1455, 1476, 1483, 1491, 1496, 1500, 1505, 1516, 1523, 1528, 1533, 1535, 3010, 3021, 3029, 3033, 3034, 3038, 3045, 3047, 3048, 3062, 3078, 3084, 3100, 3103, 3108, 3111, 3117, 3123, 3127, 3152, 3159, 3563, 3702, 3827
Zero-point energy: 10.022 eV
Entropy at 298.15 K (vibrations below 60 cm^-1 counted as 60): 528.1 J/(mol K)
Rotational constants (GHz): 0.543, 0.475, 0.326

41
C13H24FNO2
H 2.1186 0.4349 1.2202
H 0.6940 0.3464 -1.6385
H -0.6674 3.6522 1.5304
H -1.4875 -0.0706 1.3024
H 1.3569 -1.6104 2.6745
H -1.9008 -1.1658 -1.1563
H 1.2506 -2.1494 -1.6273
C -1.0692 -0.8283 -1.7800
C -0.4478 0.1520 1.5474
C -0.1555 0.1176 -0.9869
H 0.7271 1.8444 2.1728
H 2.6487 -1.4504 -0.8146
F -0.9464 1.6910 3.2407
H -2.4016 1.9508 -2.6203
H -1.2112 3.4553 -0.8226
H 1.2674 2.2511 -0.3368
H -0.2113 -0.4344 2.4340
C -1.0925 1.3406 -0.9945
C 1.8471 -1.9038 1.7472
C 0.9522 -1.7377 0.5078
H 2.1152 -2.9555 1.8449
H 0.1727 -3.7219 0.7793
H 2.7863 -1.3560 1.6556
C -1.4648 1.4141 -2.4694
O 1.6577 0.5746 0.3896
H -0.6781 1.9331 -3.0227
H -1.0525 -0.1689 -3.7126
O 0.7180 2.9726 -0.6716
C 0.4692 -0.2560 0.3761
H -2.0325 2.5834 1.2295
C -0.6252 2.6511 -0.3709
H -2.0026 1.0475 -0.4604
C -0.2187 -2.7105 0.6648
H -0.8819 -2.7128 -0.1948
C 1.8106 -2.1353 -0.6967
C -0.9493 2.6812 1.1229
H 2.2102 -3.1376 -0.5381
N -1.5952 -0.0000 -2.8795
H -0.8103 -2.4868 1.5524
C -0.3189 1.6073 1.9886
H -0.5811 -1.7092 -2.1864